**Electron affinities of radicals (calculated, isolated molecules, 298.15 K, from a machine-learned potential, ±0.5 kcal/mol)**

radical: anion | electron affinity (kcal/mol)
- O=C1OCC[C]1CF: O=C1OCC[C-]1CF | 50.0
- O=C1OCC[C]1CO: O=C1OCC[C-]1CO | 45.0
- [O]CC1CCOC1=O: O=C1OCCC1C[O-] | 56.5
- O=C1OCC[C]1O: O=C1OCC[C-]1O | 29.1
- [O]C1CCOC1=O: O=C1OCCC1[O-] | 60.3
- O=C[C]1CCOC1=O: O=C[C-]1CCOC1=O | 66.4
- O=C[C]1COC(=O)C1: O=C[C-]1COC(=O)C1 | 53.6
- O=CC1[CH]C(=O)OC1: O=CC1[CH-]C(=O)OC1 | 54.3
- [C]#CCC1(C)OCCO1: [C-]#CCC1(C)OCCO1 | 71.3
- [CH2]C(=O)C1(C)OCCO1: [CH2-]C(=O)C1(C)OCCO1 | 47.8
- CC1(B([O])O)OCCO1: CC1(B([O-])O)OCCO1 | 67.8